**Computed tautomers (gas phase, 298.15 K, machine-learned potential, ±0.3 kcal/mol)**

tautomer A: tautomer B | ΔH (A to B) (kcal/mol) | ΔG (A to B) (kcal/mol)
CN=C(O)CCl: CNC(=O)CCl | -15.4 | -15.6
CNC(O)=CCl: CNC(=O)CCl | -22.7 | -23.9